**Calculated enthalpies of homolysis (gas phase, 298.15 K, ±2 kJ/mol)**

N#CCC(O)C(O)CC=O

bond,radicals formed,enthalpy of homolysis (kJ/mol)
C-C,[CH2]C#N + O=CCC(O)[CH]O,338.4
C-C,N#CCC(O)[CH]O + [CH2]C=O,348.3
C-C,N#CC[CH]O + O=CC[CH]O,364.0
C-C,[CH2]C(O)C(O)CC#N + [CH]=O,364.9
C-H,N#CCC(O)C(O)C[C]=O + [H],381.6
C-H,N#CCC(O)C(O)[CH]C=O + [H],390.8
C-H,N#C[CH]C(O)C(O)CC=O + [H],395.6
C-H,N#CCC(O)[C](O)CC=O + [H],398.9
C-H,N#CC[C](O)C(O)CC=O + [H],401.5
C-O,N#CCC(O)[CH]CC=O + [OH],407.0
C-O,N#CC[CH]C(O)CC=O + [OH],414.2
O-H,N#CCC([O])C(O)CC=O + [H],458.6
O-H,N#CCC(O)C([O])CC=O + [H],461.6
C-C,[C]#N + [CH2]C(O)C(O)CC=O,511.6

CC(C)(C)C1=CC(=O)OC1=O

bond,radicals formed,enthalpy of homolysis (kJ/mol)
C-C,[CH3] + C[C](C)C1=CC(=O)OC1=O,300.3
C-H,[CH2]C(C)(C)C1=CC(=O)OC1=O + [H],429.2
C-C,C[C](C)C + O=C1[C]=CC(=O)O1,460.4
C-H,CC(C)(C)C1=[C]C(=O)OC1=O + [H],495.7

O=C1CCC(S)CC1Br

bond,radicals formed,enthalpy of homolysis (kJ/mol)
C-Br,O=C1[CH]CC(S)CC1 + [Br],257.6
C-S,O=C1CC[CH]CC1Br + [SH],312.4
S-H,O=C1CCC([S])CC1Br + [H],367.9
C-H,O=C1CCC(S)C[C]1Br + [H],375.1
C-H,O=C1CC[C](S)CC1Br + [H],392.8
C-H,O=C1[CH]CC(S)CC1Br + [H],392.9
C-H,O=C1CCC(S)[CH]C1Br + [H],401.9
C-H,O=C1C[CH]C(S)CC1Br + [H],417.6

COC(=O)c1ccns1

bond,radicals formed,enthalpy of homolysis (kJ/mol)
C-O,[CH3] + [O]C(=O)c1ccns1,376.0
C-H,[CH2]OC(=O)c1ccns1 + [H],416.6
C-O,C[O] + O=[C]c1ccns1,421.5
C-C,CO[C]=O + [c]1ccns1,461.0
C-H,COC(=O)c1c[c]ns1 + [H],466.6
C-H,COC(=O)c1[c]cns1 + [H],493.4

C#CCCC(O)CN

bond,radicals formed,enthalpy of homolysis (kJ/mol)
C-C,C#C[CH2] + [CH2]C(O)CN,334.3
C-C,C#CCC[CH]O + [CH2]N,339.9
C-C,C#CC[CH2] + NC[CH]O,364.0
C-N,C#CCCC([CH2])O + [NH2],370.4
C-H,C#C[CH]CC(O)CN + [H],373.4
C-H,C#CCC[C](O)CN + [H],389.2
C-H,C#CCCC(O)[CH]N + [H],394.2
C-O,C#CCC[CH]CN + [OH],413.6
N-H,C#CCCC(O)C[NH] + [H],420.2
C-H,C#CC[CH]C(O)CN + [H],422.9
O-H,C#CCCC([O])CN + [H],448.5
C-C,[C]#C + [CH2]CC(O)CN,525.1
C-H,[C]#CCCC(O)CN + [H],556.8

CCCNC(=O)NCCl

bond,radicals formed,enthalpy of homolysis (kJ/mol)
C-Cl,[CH2]NC(=O)NCCC + [Cl],333.1
C-C,[CH2]C + [CH2]NC(=O)NCCl,351.0
C-N,CCCNC([NH])=O + [CH2]Cl,378.1
C-C,[CH3] + [CH2]CNC(=O)NCCl,379.1
C-N,[CH2]CC + [NH]C(=O)NCCl,388.2
C-N,CCCN[C]=O + [NH]CCl,395.1
C-H,CC[CH]NC(=O)NCCl + [H],396.4
C-H,CCCNC(=O)N[CH]Cl + [H],401.4
C-N,CCC[NH] + O=[C]NCCl,403.7
C-H,C[CH]CNC(=O)NCCl + [H],415.6
C-H,[CH2]CCNC(=O)NCCl + [H],424.5
N-H,CCC[N]C(=O)NCCl + [H],433.2
N-H,CCCNC(=O)[N]CCl + [H],437.8

C#Cc1ccc(C(C)C)o1

bond,radicals formed,enthalpy of homolysis (kJ/mol)
C-C,C#Cc1ccc([CH]C)o1 + [CH3],303.9
C-H,C#Cc1ccc([C](C)C)o1 + [H],340.9
C-H,C#Cc1ccc(C([CH2])C)o1 + [H],429.1
C-C,C#Cc1cc[c]o1 + C[CH]C,463.7
C-H,C#Cc1[c]cc(C(C)C)o1 + [H],501.8
C-H,C#Cc1c[c]c(C(C)C)o1 + [H],502.0
C-H,[C]#Cc1ccc(C(C)C)o1 + [H],514.2
C-C,[C]#C + CC(C)c1cc[c]o1,613.2

Brc1cnc(Br)nc1

bond,radicals formed,enthalpy of homolysis (kJ/mol)
C-Br,Brc1cn[c]nc1 + [Br],325.6
C-Br,[Br] + Brc1nc[c]cn1,343.9
C-H,Brc1[c]nc(Br)nc1 + [H],454.7